Relaxed molecules, calculated positions (Å). Atoms in the order of the SMILES, hydrogens last

**CC(=O)OCOC(=O)OCCO**

Bonds of each atom but hydrogen, with their lengths:
C1: C2 1.496, H13 1.089, H14 1.086, H15 1.084
C2: C1 1.496, O3 1.198, O4 1.366
O3: C2 1.198
O4: C2 1.366, C5 1.406
C5: O4 1.406, O6 1.415, H16 1.084, H17 1.083
O6: C5 1.415, C7 1.338
C7: O6 1.338, O8 1.207, O9 1.320
O8: C7 1.207
O9: C7 1.320, C10 1.446
C10: O9 1.446, C11 1.519, H18 1.087, H19 1.089
C11: C10 1.519, O12 1.408, H20 1.096, H21 1.090
O12: C11 1.408, H22 0.964

Double bonds: C2=O3, C7=O8

| atom | x (Å) | y (Å) | z (Å) |
| --- | --- | --- | --- |
| C1 | -0.817 | -4.056 | -0.298 |
| C2 | -0.819 | -3.022 | 0.783 |
| O3 | -1.619 | -2.920 | 1.669 |
| O4 | 0.243 | -2.176 | 0.631 |
| C5 | 0.314 | -1.120 | 1.557 |
| O6 | -0.492 | -0.039 | 1.127 |
| C7 | 0.076 | 0.766 | 0.222 |
| O8 | 1.203 | 0.661 | -0.196 |
| O9 | -0.807 | 1.688 | -0.115 |
| C10 | -0.402 | 2.618 | -1.145 |
| C11 | 0.649 | 3.617 | -0.694 |
| O12 | 1.973 | 3.238 | -0.985 |
| H13 | -0.985 | -3.568 | -1.257 |
| H14 | 0.152 | -4.544 | -0.343 |
| H15 | -1.602 | -4.778 | -0.107 |
| H16 | -0.094 | -1.420 | 2.515 |
| H17 | 1.354 | -0.822 | 1.598 |
| H18 | -1.331 | 3.127 | -1.387 |
| H19 | -0.049 | 2.063 | -2.013 |
| H20 | 0.505 | 3.813 | 0.375 |
| H21 | 0.477 | 4.553 | -1.225 |
| H22 | 2.070 | 2.318 | -0.714 |

**C=C[C@H](OC/C=C/C#CC)S(C)(=O)=O**

Bonds of each atom but hydrogen, with their lengths:
C1: C2 1.330, H15 1.080, H16 1.080
C2: C1 1.330, C3 1.495, H17 1.082
C3: C2 1.495, O4 1.396, S11 1.819, H18 1.096
O4: C3 1.396, C5 1.425
C5: O4 1.425, C6 1.497, H19 1.090, H20 1.092
C6: C5 1.497, C7 1.338, H21 1.083
C7: C6 1.338, C8 1.425, H22 1.083
C8: C7 1.425, C9 1.209
C9: C8 1.209, C10 1.459
C10: C9 1.459, H23 1.089, H24 1.088, H25 1.088
S11: C3 1.819, C12 1.764, O13 1.435, O14 1.435
C12: S11 1.764, H26 1.085, H27 1.087, H28 1.087
O13: S11 1.435
O14: S11 1.435

Double bonds: C1=C2, C6=C7, S11=O13, S11=O14
Triple bond: C8#C9

C3 [C@H]: H18, O4, S11 anticlockwise seen from C2
C6=C7 E: C5 and C8 on opposite sides

| atom | x (Å) | y (Å) | z (Å) |
| --- | --- | --- | --- |
| C1 | 2.055 | -1.367 | 1.054 |
| C2 | 0.963 | -0.951 | 1.690 |
| C3 | 0.259 | 0.328 | 1.367 |
| O4 | 0.894 | 1.021 | 0.335 |
| C5 | 0.016 | 1.786 | -0.487 |
| C6 | -0.740 | 0.953 | -1.474 |
| C7 | -0.535 | -0.354 | -1.677 |
| C8 | -1.271 | -1.127 | -2.621 |
| C9 | -1.877 | -1.816 | -3.408 |
| C10 | -2.614 | -2.639 | -4.361 |
| S11 | 0.184 | 1.380 | 2.849 |
| C12 | 1.879 | 1.733 | 3.188 |
| O13 | -0.460 | 2.608 | 2.478 |
| O14 | -0.355 | 0.582 | 3.913 |
| H15 | 2.525 | -2.301 | 1.324 |
| H16 | 2.489 | -0.788 | 0.252 |
| H17 | 0.526 | -1.522 | 2.499 |
| H18 | -0.800 | 0.140 | 1.154 |
| H19 | 0.656 | 2.498 | -1.009 |
| H20 | -0.670 | 2.364 | 0.136 |
| H21 | -1.497 | 1.474 | -2.048 |
| H22 | 0.225 | -0.871 | -1.105 |
| H23 | -2.526 | -3.694 | -4.106 |
| H24 | -3.670 | -2.376 | -4.362 |
| H25 | -2.228 | -2.499 | -5.369 |
| H26 | 2.389 | 0.813 | 3.454 |
| H27 | 1.867 | 2.427 | 4.025 |
| H28 | 2.318 | 2.195 | 2.308 |